Geometry, calculated (isolated molecules, Å, at the energy minimum)

21
C6H11NO2S
H 2.53 -0.44 0.98
C -0.82 -0.56 -2.24
O -1.89 0.12 -2.69
O -0.39 -1.54 -2.80
H 1.80 1.11 0.55
H -1.32 0.29 2.29
C -0.66 0.46 1.45
H -0.14 1.12 -1.17
H -2.19 0.37 -0.05
H -2.20 -0.34 -3.48
C -1.24 -0.12 0.17
H -0.53 1.55 1.34
N 0.63 -0.16 1.76
H -1.44 -1.18 0.33
H 1.81 -0.39 -1.41
C 1.60 0.03 0.68
S 1.22 0.25 3.29
C -0.26 0.05 -0.99
H 0.97 -1.64 -0.51
C 1.09 -0.56 -0.62
H 1.43 1.58 3.12

Structure: O=C(O)C1CCN(S)CC1

22
C6H10N2O4
O 0.19 1.48 -2.31
C 0.72 1.62 -1.24
N -0.40 -1.61 0.10
O -0.13 -2.43 2.16
H -1.89 1.34 -0.68
O -2.14 -2.06 1.43
C 0.13 1.24 0.10
H -2.28 -1.14 -0.67
H 2.24 2.39 -2.00
O 1.94 2.16 -1.11
H -0.89 -0.70 -1.66
C 1.03 0.25 0.84
C -1.29 -0.71 -0.65
N -0.92 -2.04 1.32
C -1.29 0.69 -0.05
C 0.98 -1.13 0.19
H 1.33 -1.09 -0.85
H 1.57 -1.86 0.72
H 0.70 0.16 1.87
H 0.10 2.17 0.68
H -1.76 0.65 0.93
H 2.06 0.61 0.86

Structure: O=C(O)C1CCN([N+](=O)[O-])CC1